## Isomers (computed, isolated molecules, 298.15 K)

### C14H11F4NO2 (±4 kJ/mol)

isomer	relative enthalpy (kJ/mol)
CCc1cc(F)cc(C(=O)Oc2[nH]ccc2C(F)(F)F)c1	0
COc1cc(Cc2ccccc2OC(F)(F)F)cc(F)n1	14

### C11H17NO4S (±1.1 kJ/mol)

isomer	relative enthalpy (kJ/mol)
COC(=O)[C@H]1SCC[C@]2(C(=O)OC)NCC[C@H]12	0
COC(=O)[C@H]1SCC[C@@]2(C(=O)OC)NCC[C@@H]12	10
COC(=O)[C@H]1SCC[C@@]2(C(=O)OC)NCC[C@H]12	12
COC(=O)[C@H]1SCC[C@]2(C(=O)OC)NCC[C@@H]12	15

### C11H16BN3O2 (±1.1 kJ/mol)

isomer	relative enthalpy (kJ/mol)
OB(O)c1ccccc1/N=N/[C@H]1CCCCN1	0
OB(O)c1ccccc1/N=N\[C@H]1CCCCN1	45

### C6H10O3 (±0.8 kJ/mol)

isomer	relative enthalpy (kJ/mol)
COC/C(C)=C\C(=O)O	0
COC/C(C)=C/C(=O)O	1

### C11H11NO3 (±1 kJ/mol)

isomer	relative enthalpy (kJ/mol)
CC(=O)c1cccc(/C=C/C[N+](=O)[O-])c1	0
CC(=O)c1cccc(/C=C\C[N+](=O)[O-])c1	2

### C10H21NO3S (±3 kJ/mol)

isomer	relative enthalpy (kJ/mol)
CO[C@]1(S(N)(=O)=O)CC[C@H](C(C)(C)C)C1	0
CC[C@H](C)[C@]1(S(C)(=O)=O)C[C@]1(NC)OC	145

### C10H8F5NO (±1.1 kJ/mol)

isomer	relative enthalpy (kJ/mol)
O/N=C(\CC(F)F)c1ccc(C(F)(F)F)cc1	0
O/N=C(/CC(F)F)c1ccc(C(F)(F)F)cc1	13

### C5H10FN (±0.7 kJ/mol)

isomer	relative enthalpy (kJ/mol)
CC(C)[C@H]1N[C@H]1F	0
CC(C)[C@H]1N[C@@H]1F	1